Electron affinities of radicals, computed (isolated molecules, 298.15 K, machine-learned potential, ±0.5 kcal/mol)

radical	anion	electron affinity (kcal/mol)
N[C]1CC(C=O)CCC1=O	N[C-]1CC(C=O)CCC1=O	30.0
[NH]C1CC(C=O)CCC1=O	[NH-]C1CC(C=O)CCC1=O	38.2
NC1CC(C=O)C[CH]C1=O	NC1CC(C=O)C[CH-]C1=O	46.9
NC1C[C](C=O)CCC1=O	NC1C[C-](C=O)CCC1=O	48.4